A relaxed molecule, calculated positions (Å). Atoms in the order of the SMILES, hydrogens last

{"atoms": ["C", "N", "C", "C", "C", "C", "C", "C", "N", "O", "O", "C", "C", "C", "C", "C", "N", "H", "H", "H", "H", "H", "H", "H", "H", "H", "H", "H", "H", "H"],
 "positions": [[-2.268, -0.212, 2.874], [-1.344, -0.031, 1.761], [-0.159, 0.608, 2.064], [0.862, 0.966, 1.253], [0.929, 0.945, -0.205], [2.155, 0.706, -0.844], [2.265, 0.722, -2.225], [1.131, 0.994, -2.977], [1.233, 1.011, -4.437], [2.333, 0.807, -4.931], [0.213, 1.224, -5.076], [-0.094, 1.265, -2.387], [-0.187, 1.24, -1.004], [-1.393, -1.07, 0.747], [-0.25, -2.09, 0.834], [-0.164, -2.69, 2.164], [-0.13, -3.135, 3.231], [-2.01, -1.072, 3.497], [-2.269, 0.685, 3.488], [-3.275, -0.348, 2.484], [-0.048, 0.83, 3.118], [1.739, 1.346, 1.759], [3.031, 0.502, -0.242], [3.202, 0.528, -2.723], [-0.944, 1.5, -3.008], [-1.124, 1.489, -0.525], [-2.344, -1.585, 0.867], [-1.375, -0.65, -0.258], [-0.413, -2.877, 0.098], [0.703, -1.614, 0.608]]}

Bonds of each atom but hydrogen, with their lengths:
C1: N2 1.458, H18 1.093, H19 1.087, H20 1.088
N2: C1 1.458, C3 1.380, C14 1.453
C3: N2 1.380, C4 1.352, H21 1.083
C4: C3 1.352, C5 1.460, H22 1.081
C5: C4 1.460, C6 1.403, C13 1.404
C6: C5 1.403, C7 1.385, H23 1.082
C7: C6 1.385, C8 1.388, H24 1.079
C8: C7 1.388, N9 1.464, C12 1.386
N9: C8 1.464, O10 1.223, O11 1.222
O10: N9 1.223
O11: N9 1.222
C12: C8 1.386, C13 1.386, H25 1.079
C13: C5 1.404, C12 1.386, H26 1.081
C14: N2 1.453, C15 1.534, H27 1.088, H28 1.089
C15: C14 1.534, C16 1.462, H29 1.090, H30 1.089
C16: C15 1.462, N17 1.157
N17: C16 1.157

Double bonds: C3=C4, N9=O10
Triple bond: C16#N17
Aromatic bonds: C5:C6, C5:C13, C6:C7, C7:C8, C8:C12, C12:C13

SMILES: CN(/C=C\c1ccc([N+](=O)[O-])cc1)CCC#N